Electron affinities of radicals (calculated, gas phase, 298.15 K, ±0.6 kcal/mol)

radical: anion; electron affinity (kcal/mol)
CSCC([NH])CC1CC1: CSCC([NH-])CC1CC1; 27.3
O=C([CH]C1CC1)ON=Cc1ccco1: O=C([CH-]C1CC1)ON=Cc1ccco1; 43.6
C=CC=C(C(=O)[CH]Cl)C1CCC1: C=CC=C(C(=O)[CH-]Cl)C1CCC1; 53.5
[CH2]C(=O)OCC(=O)C=CC[N+](=O)[O-]: [CH2-]C(=O)OCC(=O)C=CC[N+](=O)[O-]; 57.2
CC(=O)O[CH]C(=O)C=CC[N+](=O)[O-]: CC(=O)O[CH-]C(=O)C=CC[N+](=O)[O-]; 58.7
[C]#Cc1cnc(Cl)nc1: [C-]#Cc1cnc(Cl)nc1; 88.5